# Calculated acidities (isolated molecules, 298.15 K, from a machine-learned potential, ±3 kJ/mol)

## CSCOC(=O)c1cccc(C(=O)O)c1

| ion formed | atom | deprotonation enthalpy (kJ/mol) |
| --- | --- | --- |
| CSCOC(=O)c1cccc(C(=O)[O-])c1 | O | 1400 |

## Oc1cncc(F)c1

| ion formed | atom | deprotonation enthalpy (kJ/mol) |
| --- | --- | --- |
| [O-]c1cncc(F)c1 | O | 1411 |

## CC(C)(C)c1cccc(S(=O)(=O)NCC2CC2)c1

| ion formed | atom | deprotonation enthalpy (kJ/mol) |
| --- | --- | --- |
| CC(C)(C)c1cccc(S(=O)(=O)[N-]CC2CC2)c1 | N | 1430 |

## CC(=O)Oc1cccc(C(=O)CC(F)(F)F)c1

| ion formed | atom | deprotonation enthalpy (kJ/mol) |
| --- | --- | --- |
| CC(=O)Oc1cccc(C(=O)[CH-]C(F)(F)F)c1 | C | 1431 |
| [CH2-]C(=O)Oc1cccc(C(=O)CC(F)(F)F)c1 | C | 1471 |

## FC(F)(F)Oc1ccnc(S)c1

| ion formed | atom | deprotonation enthalpy (kJ/mol) |
| --- | --- | --- |
| FC(F)(F)Oc1ccnc([S-])c1 | S | 1393 |

## C#CC1CCN(c2ccccc2)C(=O)C1

| ion formed | atom | deprotonation enthalpy (kJ/mol) |
| --- | --- | --- |
| C#CC1[CH-]C(=O)N(c2ccccc2)CC1 | C | 1520 |
| [C-]#CC1CCN(c2ccccc2)C(=O)C1 | C | 1549 |